Bond lengths and angles, computed (gas phase, atoms numbered as in the SMILES, hydrogens last):

C=CO[C@H](/C=C\C(C)=O)c1ccncc1

bond,length (Å)
C1=C2,1.332
C2-O3,1.360
O3-C4,1.424
C4-C5,1.499
C5=C6,1.338
C6-C7,1.484
C7-C8,1.505
C7=O9,1.217
C4-C10,1.516
C10:C11,1.391
C11:C12,1.390
C12:N13,1.336
N13:C14,1.335
C14:C15,1.389
C15:C10,1.390
C1-H16,1.078
C1-H17,1.078
C2-H18,1.080
C4-H19,1.089
C5-H20,1.084
C6-H21,1.083
C8-H22,1.085
C8-H23,1.091
C8-H24,1.090
C11-H25,1.081
C12-H26,1.082
C14-H27,1.083
C15-H28,1.081

angle,value (degrees)
C1-C2-O3,128.0
C2-O3-C4,116.4
O3-C4-C5,104.6
O3-C4-C10,111.7
C5-C4-C10,109.5
C4-C5-C6,127.6
C5-C6-C7,125.5
C6-C7-C8,115.6
C6-C7-O9,122.8
C8-C7-O9,121.6
C4-C10-C11,120.9
C4-C10-C15,121.0
C11-C10-C15,118.1
C10-C11-C12,118.6

C=CO[C@H](/C=C/C(C)C)B(O)O

bond,length (Å)
C1=C2,1.332
C2-O3,1.359
O3-C4,1.433
C4-C5,1.503
C5=C6,1.331
C6-C7,1.503
C7-C8,1.529
C7-C9,1.520
C4-B10,1.590
B10-O11,1.358
B10-O12,1.355
C1-H13,1.078
C1-H14,1.078
C2-H15,1.081
C4-H16,1.097
C5-H17,1.084
C6-H18,1.085
C7-H19,1.096
C8-H20,1.090
C8-H21,1.090
C8-H22,1.091
C9-H23,1.089
C9-H24,1.089
C9-H25,1.091
O11-H26,0.959
O12-H27,0.962

angle,value (degrees)
C1-C2-O3,127.9
C2-O3-C4,117.7
O3-C4-C5,113.5
O3-C4-B10,106.4
C5-C4-B10,110.7
C4-C5-C6,125.0
C5-C6-C7,126.1
C6-C7-C8,109.4
C6-C7-C9,113.8
C8-C7-C9,110.7
C4-B10-O11,118.1
C4-B10-O12,121.1
O11-B10-O12,120.8

C=CO[C@H](/C=C\C(C)C)CC#N

bond,length (Å)
C1=C2,1.329
C2-O3,1.364
O3-C4,1.427
C4-C5,1.497
C5=C6,1.335
C6-C7,1.499
C7-C8,1.528
C7-C9,1.528
C4-C10,1.529
C10-C11,1.460
C11#N12,1.156
C1-H13,1.079
C1-H14,1.077
C2-H15,1.084
C4-H16,1.092
C5-H17,1.085
C6-H18,1.087
C7-H19,1.091
C8-H20,1.090
C8-H21,1.091
C8-H22,1.090
C9-H23,1.090
C9-H24,1.091
C9-H25,1.088
C10-H26,1.089
C10-H27,1.090

angle,value (degrees)
C1-C2-O3,121.8
C2-O3-C4,114.3
O3-C4-C5,111.1
O3-C4-C10,104.1
C5-C4-C10,111.8
C4-C5-C6,126.5
C5-C6-C7,128.3
C6-C7-C8,109.7
C6-C7-C9,109.9
C8-C7-C9,110.7
C4-C10-C11,110.9
C10-C11-N12,178.1

C=CO[C@H](/C=C/C(C)C)CC(=O)O

bond,length (Å)
C1=C2,1.333
C2-O3,1.357
O3-C4,1.426
C4-C5,1.498
C5=C6,1.331
C6-C7,1.497
C7-C8,1.527
C7-C9,1.527
C4-C10,1.527
C10-C11,1.502
C11=O12,1.202
C11-O13,1.352
C1-H14,1.078
C1-H15,1.077
C2-H16,1.081
C4-H17,1.093
C5-H18,1.086
C6-H19,1.089
C7-H20,1.093
C8-H21,1.090
C8-H22,1.089
C8-H23,1.092
C9-H24,1.089
C9-H25,1.092
C9-H26,1.090
C10-H27,1.087
C10-H28,1.090
O13-H29,0.966

angle,value (degrees)
C1-C2-O3,128.5
C2-O3-C4,117.4
O3-C4-C5,111.8
O3-C4-C10,104.3
C5-C4-C10,111.1
C4-C5-C6,123.6
C5-C6-C7,125.2
C6-C7-C8,110.3
C6-C7-C9,110.2
C8-C7-C9,110.7
C4-C10-C11,112.1
C10-C11-O12,126.0
C10-C11-O13,111.6
O12-C11-O13,122.4